## Electron affinities of radicals (calculated, gas phase, 298.15 K, from a machine-learned potential, ±0.6 kcal/mol)

| radical | anion | electron affinity (kcal/mol) |
| --- | --- | --- |
| COC[C](Cc1ccccc1)C(=O)NCCl | COC[C-](Cc1ccccc1)C(=O)NCCl | 51.7 |
| COC[C](C(=O)NCN(C)C)C(F)(F)F | COC[C-](C(=O)NCN(C)C)C(F)(F)F | 61.5 |
| COCC(C(=O)[N]CN(C)C)C(F)(F)F | COCC(C(=O)[N-]CN(C)C)C(F)(F)F | 74.7 |
| COCC(Cc1ccccc1)C(=O)[N]CCl | COCC(Cc1ccccc1)C(=O)[N-]CCl | 79.7 |